# Isomers, computed (gas phase, 298.15 K)

## C3H3FN4 (±0.4 kcal/mol)

isomer,enthalpy above the lowest of these (kcal/mol)
C=Cn1nnnc1F,6.0
C=Cn1nnc(F)n1,0.0

## C4H7F2N (±0.17 kcal/mol)

isomer,enthalpy above the lowest of these (kcal/mol)
NC/C=C\C(F)F,2.6
NC/C=C/C(F)F,0.0

## C6H10BNO5 (±0.2 kcal/mol)

isomer,enthalpy above the lowest of these (kcal/mol)
CC(=O)NCOC(=O)/C=C/B(O)O,0.8
CC(=O)NCOC(=O)/C=C\B(O)O,0.0

## C15H26N2O (±0.3 kcal/mol)

isomer,enthalpy above the lowest of these (kcal/mol)
O/N=C/[C@H]1C[C@@H]1CC[C@@H]1CC[C@@H]2CCCC[C@@H]2N1,5.6
O/N=C/[C@H]1C[C@@H]1CC[C@@H]1CC[C@@H]2CCCC[C@H]2N1,2.1
O/N=C/[C@H]1C[C@H]1CC[C@H]1CC[C@@H]2CCCC[C@@H]2N1,2.1
O/N=C\[C@H]1C[C@H]1CC[C@H]1CC[C@H]2CCCC[C@@H]2N1,0.0

## C13H11ClO (±0.2 kcal/mol)

isomer,enthalpy above the lowest of these (kcal/mol)
Clc1ccc(/C=C\Cc2ccco2)cc1,1.0
Clc1ccc(/C=C/Cc2ccco2)cc1,0.0

## C16H17N3OS2 (±0.3 kcal/mol)

isomer,enthalpy above the lowest of these (kcal/mol)
NC(=O)[C@]12CC[C@@H]1CCS[C@H]2Sc1cccc2cnncc12,7.3
NC(=O)[C@]12CC[C@@H]1CCS[C@@H]2Sc1cccc2cnncc12,6.8
NC(=O)[C@]12CC[C@H]1CCS[C@H]2Sc1cccc2cnncc12,1.6
NC(=O)[C@]12CC[C@H]1CCS[C@@H]2Sc1cccc2cnncc12,0.0